Calculated positions (Å) and forces (eV/Å, ±0.009), distorted molecules. Atoms in the order of the SMILES, hydrogens last

# C[C@H](O)/C=C/c1ccc(Cl)cc1

Energy above the relaxed shape: 7.359 eV

{"atoms": ["C", "C", "O", "C", "C", "C", "C", "C", "C", "Cl", "C", "C", "H", "H", "H", "H", "H", "H", "H", "H", "H", "H", "H"],
 "positions": [[3.64, 1.284, -0.206], [2.275, 1.771, 0.492], [2.367, 2.116, 2.145], [1.157, 0.516, 0.46], [0.001, 0.673, -0.317], [-0.909, -0.249, -0.323], [-2.125, 0.137, -0.969], [-3.086, -1.008, -1.307], [-3.1, -2.064, -0.47], [-4.48, -3.295, -0.49], [-1.931, -2.505, 0.238], [-0.937, -1.437, 0.366], [3.514, 0.799, -0.963], [3.844, 0.408, 0.658], [4.402, 2.013, 0.157], [1.626, 2.686, -0.194], [1.435, 2.396, 2.194], [1.333, -0.214, 1.007], [-0.099, 1.611, -0.888], [-2.18, 0.748, -1.73], [-4.117, -0.749, -1.818], [-1.979, -3.499, 0.678], [-0.216, -1.709, 0.957]],
 "forces": [[0.201, 4.017, 15.47], [-3.439, -0.837, -0.76], [-0.385, -0.367, -4.455], [-0.99, 10.27, -6.362], [8.672, 4.814, 2.365], [-8.392, -2.683, -1.221], [-0.912, -8.184, 0.619], [-2.065, 4.592, 1.065], [0.494, -3.841, 0.37], [1.225, 1.292, -0.168], [-0.632, 3.85, -0.651], [-4.434, -3.318, -2.04], [-1.021, -4.417, -9.194], [-0.097, 1.757, -2.197], [-0.21, -0.498, -1.746], [2.285, -2.18, 2.436], [0.544, -0.077, 0.369], [1.643, -6.607, 4.872], [-0.097, -0.651, 0.311], [0.139, 4.234, -3.091], [2.447, -0.495, 0.659], [0.608, 0.511, 0.3], [4.413, -1.182, 3.046]]}

# CP(C)NC(=O)Nc1ccc([N+](=O)[O-])cc1

Energy above the relaxed shape: 9.736 eV

{"atoms": ["C", "P", "C", "N", "C", "O", "N", "C", "C", "C", "C", "N", "O", "O", "C", "C", "H", "H", "H", "H", "H", "H", "H", "H", "H", "H", "H", "H"],
 "positions": [[2.443, -3.296, -1.883], [2.293, -2.062, -0.451], [3.13, -2.948, 0.856], [0.504, -2.361, 0.049], [-0.366, -1.381, 0.097], [-1.54, -1.729, 0.636], [0.048, -0.162, -0.108], [-0.93, 0.937, 0.156], [-2.213, 0.984, 0.517], [-2.791, 2.289, 0.603], [-2.129, 3.444, 0.461], [-2.918, 4.653, 0.477], [-2.345, 5.808, 0.076], [-3.921, 4.543, 0.737], [-0.709, 3.524, -0.183], [-0.311, 2.298, -0.11], [3.246, -3.313, -2.164], [1.813, -3.123, -2.709], [2.163, -4.433, -1.532], [3.076, -2.379, 1.736], [2.785, -3.846, 1.084], [4.264, -2.852, 0.666], [0.241, -3.395, 0.204], [0.726, 0.08, -0.452], [-2.768, 0.071, 0.708], [-3.9, 2.233, 1.071], [-0.43, 4.458, -0.386], [0.911, 2.333, -0.443]],
 "forces": [[-15.296, -2.443, 7.646], [-2.527, -0.731, -1.018], [3.475, 3.69, -1.326], [4.886, -3.496, -1.446], [-5.789, -4.1, 4.382], [3.622, 2.134, -2.586], [-19.3, -0.981, 8.479], [4.242, 2.256, -1.508], [-0.972, -0.458, 0.084], [-3.328, -1.881, 2.649], [3.488, 1.271, -3.04], [19.784, 4.853, -6.028], [-0.854, -3.214, 1.094], [-20.904, -0.881, 5.55], [-8.237, -1.935, 4.19], [7.535, -4.424, -2.15], [15.757, -0.28, -5.204], [-1.038, 0.683, -0.69], [0.653, 2.717, -0.593], [-0.502, 1.069, 1.297], [-1.126, -4.271, 0.537], [-1.628, -0.81, -0.111], [-0.085, 2.832, -0.273], [16.515, 5.403, -8.231], [0.005, 0.369, -0.022], [2.685, 0.655, -1.465], [1.977, 3.085, -0.965], [-3.038, -1.111, 0.748]]}

# C=CCCN(C)/C=C\CN

Energy above the relaxed shape: 5.887 eV

{"atoms": ["C", "C", "C", "C", "N", "C", "C", "C", "C", "N", "H", "H", "H", "H", "H", "H", "H", "H", "H", "H", "H", "H", "H", "H", "H", "H"],
 "positions": [[-3.634, 2.176, 1.268], [-3.084, 1.333, 0.478], [-1.833, 1.172, 0.134], [-1.266, -0.378, 0.931], [0.16, -0.456, 0.586], [1.058, 0.39, 1.01], [0.152, -1.214, -0.811], [1.279, -1.181, -1.512], [2.747, -0.593, -1.5], [3.717, -1.75, -0.882], [-2.938, 2.969, 1.694], [-4.601, 2.261, 1.581], [-3.919, 0.515, 0.234], [-1.701, 0.867, -0.808], [-1.114, 1.892, 0.552], [-1.92, -1.08, 0.553], [-1.29, -0.073, 1.949], [0.78, 0.581, 2.001], [1.311, 1.159, 0.316], [1.914, -0.094, 1.181], [-0.6, -1.683, -1.139], [1.163, -1.766, -2.54], [3.197, -0.388, -2.594], [2.829, 0.393, -1.089], [3.389, -1.998, 0.009], [3.877, -2.415, -1.492]],
 "forces": [[2.67, 4.438, 2.564], [-8.885, -3.266, 0.046], [6.877, -2.64, 2.798], [2.906, 5.871, -0.65], [-8.211, -8.654, -5.87], [1.293, 2.849, 0.365], [8.537, 6.665, 6.085], [1.514, -0.997, -4.672], [0.813, -2.934, -1.344], [-1.647, 7.918, 1.675], [-0.975, -0.702, -0.449], [-2.375, -0.26, 0.512], [2.09, 1.253, -0.346], [0.978, -0.577, -3.74], [-0.312, -0.034, -0.594], [-0.825, -1.817, -0.362], [-0.802, -0.377, 1.002], [-0.485, 1.73, 1.391], [-0.137, 1.638, -0.062], [3.919, -1.964, 0.366], [-5.975, -3.351, -1.661], [0.176, 0.99, 2.177], [-1.447, -0.953, 2.212], [0.338, -0.01, 1.134], [-0.517, -0.761, 0.837], [0.481, -4.057, -3.416]]}

# O=C[C@H]1O[C@@H]1c1ccc(F)cc1

Energy above the relaxed shape: 0.412 eV

{"atoms": ["O", "C", "C", "O", "C", "C", "C", "C", "C", "F", "C", "C", "H", "H", "H", "H", "H", "H", "H"],
 "positions": [[1.28, -2.439, -3.428], [0.697, -2.568, -2.349], [-0.021, -1.45, -1.754], [-1.081, -1.91, -0.839], [0.092, -1.326, -0.257], [-0.043, -0.048, 0.424], [0.885, 0.421, 1.291], [0.778, 1.616, 1.941], [-0.26, 2.464, 1.647], [-0.396, 3.638, 2.253], [-1.255, 2.082, 0.765], [-1.155, 0.8, 0.112], [0.705, -3.543, -1.849], [-0.234, -0.584, -2.288], [0.727, -2.062, 0.257], [1.723, -0.26, 1.534], [1.551, 1.959, 2.647], [-2.063, 2.699, 0.537], [-1.904, 0.459, -0.616]],
 "forces": [[-0.604, -0.228, 1.312], [1.186, 0.064, -2.607], [-0.462, -1.54, 2.943], [0.815, 0.662, -0.264], [-0.027, -1.395, -0.591], [-2.672, 1.592, -1.479], [1.845, -1.665, 1.016], [1.173, 1.489, 1.036], [-0.937, -0.51, -0.371], [0.279, 0.348, 0.274], [0.973, -2.832, -1.156], [0.709, 0.814, 0.958], [-0.164, 0.117, 0.383], [-0.281, 1.216, -1.047], [-0.168, 0.262, -0.28], [-0.396, 0.618, -0.08], [-0.49, -0.313, -0.394], [-1.094, 1.007, -0.183], [0.314, 0.294, 0.529]]}